Electron affinities of radicals (calculated, isolated molecules, 298.15 K, from a machine-learned potential, ±0.6 kcal/mol)

radical: anion, electron affinity (kcal/mol)
CP(C)C([O])=CC(=O)Cc1ccc(Cl)cc1: CP(C)C([O-])=CC(=O)Cc1ccc(Cl)cc1, 75.6
CP(C)C(O)=CC(=O)[CH]c1ccc(Cl)cc1: CP(C)C(O)=CC(=O)[CH-]c1ccc(Cl)cc1, 62.9